# Isomers, computed (gas phase, 298.15 K)

## C9H12OSi (±0.2 kcal/mol)

isomer: ΔH relative to the lowest isomer listed (kcal/mol)
OC/C=C\c1cccc([SiH3])c1: 2.1
OC/C=C/c1cccc([SiH3])c1: 0.0

## C18H31N3O3 (±0.3 kcal/mol)

CN(C=O)[C@@]1(C)CN[C@H](O[C@@H]2CC[C@@H]3CCNC[C@@H]3C2)[C@@]1(C)C=O: 3.8
CN(C=O)[C@@]1(C)CN[C@@H](O[C@@H]2CC[C@@H]3CCNC[C@@H]3C2)[C@]1(C)C=O: 2.9
CN(C=O)[C@@]1(C)CN[C@@H](O[C@H]2CC[C@H]3CCNC[C@@H]3C2)[C@@]1(C)C=O: 1.4
CN(C=O)[C@@]1(C)CN[C@H](O[C@@H]2CC[C@H]3CCNC[C@@H]3C2)[C@@]1(C)C=O: 0.0

## C7H12O2S (±0.2 kcal/mol)

CS(=O)(=O)C/C=C/C1CC1: 0.4
CS(=O)(=O)C/C=C\C1CC1: 0.0

## C14H16O2 (±0.3 kcal/mol)

CC(=O)C[C@@H]1C[C@H]1/C=C/Oc1ccccc1: 1.0
CC(=O)C[C@@H]1C[C@@H]1/C=C/Oc1ccccc1: 0.7
CC(=O)C[C@@H]1C[C@H]1/C=C\Oc1ccccc1: 0.2
CC(=O)C[C@@H]1C[C@@H]1/C=C\Oc1ccccc1: 0.0

## C8H12FN (±0.2 kcal/mol)

N#C[C@H]1CC[C@H](CF)CC1: 0.3
N#C[C@H]1CC[C@@H](CF)CC1: 0.0

## C9H12O (±0.5 kcal/mol)

C#CC[C@@H](O)/C=C/CC=C: 31.8
C#CC/C=C(\O)CC(=C)C: 23.8
C=C/C(=C\C(C)=O)C1CC1: 5.8
OCC[C@H]1[C@@H]2C=CC=C[C@@H]21: 0.0

## C6H14N2O (±0.19 kcal/mol)

NC[C@@H]1CCC[C@@H](N)O1: 2.8
NC[C@@H]1CCC[C@H](N)O1: 0.0

## C5H5BrS (±0.3 kcal/mol)

C#CCCC(=S)Br: 48.3
Cc1ccc(Br)s1: 2.0
BrCc1cccs1: 0.0